Calculated conformers (isolated molecules, atoms numbered as in the SMILES, hydrogens last, from a machine-learned potential, ±0.1 kcal/mol):

CC(=O)C/C=C\[C@@H]1C[C@H]1CC(C)=O:

| conformer | shape | energy above the lowest (kcal/mol) |
| --- | --- | --- |
| 1 | C1-C2-C4-C5 -179°; C2-C4-C5-C6 -95°; C5-C6-C7-C8 -177°; C8-C9-C10-C11 138°; C9-C10-C11-C12 79° | 0.00 |
| 2 | C1-C2-C4-C5 -73°; C2-C4-C5-C6 -72°; C5-C6-C7-C8 -161°; C8-C9-C10-C11 -93°; C9-C10-C11-C12 170° | 1.58 |
| 3 | C1-C2-C4-C5 79°; C2-C4-C5-C6 -131°; C5-C6-C7-C8 -144°; C8-C9-C10-C11 159°; C9-C10-C11-C12 -52° | 2.77 |
| 4 | C1-C2-C4-C5 53°; C2-C4-C5-C6 67°; C5-C6-C7-C8 130°; C8-C9-C10-C11 -92°; C9-C10-C11-C12 171° | 3.31 |

CC[C@@H](Cc1ccncc1)N=O:

| conformer | shape | energy above the lowest (kcal/mol) |
| --- | --- | --- |
| 1 | C1-C2-C3-C4 176°; C2-C3-C4-C5 -67°; C3-C4-C5-C6 105°; C2-C3-N11-O12 124° | 0.00 |
| 2 | C1-C2-C3-C4 178°; C2-C3-C4-C5 -176°; C3-C4-C5-C6 87°; C2-C3-N11-O12 117° | 0.12 |
| 3 | C1-C2-C3-C4 70°; C2-C3-C4-C5 -176°; C3-C4-C5-C6 89°; C2-C3-N11-O12 110° | 0.70 |
| 4 | C1-C2-C3-C4 64°; C2-C3-C4-C5 54°; C3-C4-C5-C6 -104°; C2-C3-N11-O12 1° | 0.82 |
| 5 | C1-C2-C3-C4 166°; C2-C3-C4-C5 54°; C3-C4-C5-C6 82°; C2-C3-N11-O12 -9° | 1.07 |

Fc1nc(C(F)(F)F)cs1:

| conformer | shape | energy above the lowest (kcal/mol) |
| --- | --- | --- |
| 1 | N3-C4-C5-F6 60° | 0.00 |
| 2 | N3-C4-C5-F6 0° | 2.01 |

C[C@@]1(NO)C[C@@H](C(=O)O)C[C@@]1(Cl)C(=O)N(C#N)c1nnn[nH]1:

| conformer | shape | energy above the lowest (kcal/mol) |
| --- | --- | --- |
| 1 | C1-C2-N3-O4 -42°; C2-N3-O4-H27 -134°; C5-C6-C7-O8 98°; C6-C7-O9-H31 177°; C10-C11-C13-O14 24°; hydrogen bond O4-H···N17 2.24 Å; hydrogen bond N22-H···O14 2.05 Å | 0.00 |
| 2 | C1-C2-N3-O4 71°; C2-N3-O4-H27 -130°; C5-C6-C7-O8 18°; C6-C7-O9-H31 -177°; C10-C11-C13-O14 15°; hydrogen bond N22-H···O14 2.05 Å | 0.70 |
| 3 | C1-C2-N3-O4 61°; C2-N3-O4-H27 126°; C5-C6-C7-O8 105°; C6-C7-O9-H31 178°; C10-C11-C13-O14 135°; hydrogen bond N22-H···O14 2.08 Å | 0.87 |
| 4 | C1-C2-N3-O4 143°; C2-N3-O4-H27 112°; C5-C6-C7-O8 106°; C6-C7-O9-H31 179°; C10-C11-C13-O14 125°; hydrogen bond N22-H···O14 2.07 Å | 2.53 |
| 5 | C1-C2-N3-O4 -48°; C2-N3-O4-H27 -125°; C5-C6-C7-O8 3°; C6-C7-O9-H31 -179°; C10-C11-C13-O14 119°; hydrogen bond N22-H···O14 2.06 Å | 4.43 |